Calculated bonds broken and formed (isolated molecules, 298.15 K, bond dissociation enthalpies in kJ/mol, ±3 kJ/mol)

CC(C)(C)c1nc2ccc([N+](=O)[O-])cc2[nH]1 + hydrogen bromide (Br) → CC(C)(C)Br + O=[N+]([O-])c1ccc2nc[nH]c2c1: ΔH 30.9 kJ/mol
  broken: C-C in CC(C)(C)c1nc2ccc([N+](=O)[O-])cc2[nH]1 450.4, Br-H in hydrogen bromide (Br) 364.7
  formed: C-Br in CC(C)(C)Br 297.3, C-H in O=[N+]([O-])c1ccc2nc[nH]c2c1 486.9

CC(C)c1ccc2nc(N)[nH]c2c1 + hydrogen chloride (Cl) → CC(C)c1cc2[nH]c(N)nc2cc1Cl + hydrogen ([H][H]): ΔH 65.3 kJ/mol
  broken: C-H in CC(C)c1ccc2nc(N)[nH]c2c1 469.7, Cl-H in hydrogen chloride (Cl) 431.1
  formed: C-Cl in CC(C)c1cc2[nH]c(N)nc2cc1Cl 400.1, H-H in hydrogen ([H][H]) 435.4

CC(C)c1nc2ccc(C#N)cc2[nH]1 + chloromethane (CCl) → isobutane (CC(C)C) + N#Cc1ccc2nc(Cl)[nH]c2c1: ΔH 21.7 kJ/mol
  broken: C-C in CC(C)c1nc2ccc(C#N)cc2[nH]1 454.0, C-Cl in chloromethane (CCl) 349.7
  formed: C-C in isobutane (CC(C)C) 369.2, C-Cl in N#Cc1ccc2nc(Cl)[nH]c2c1 412.8